**Effects of one substituent, computed (gas phase, 298.15 K, machine-learned potential, ±0.5 kcal/mol)**

Bond dissociation enthalpy:

substituent: molecule; product; bond dissociation enthalpy (kcal/mol)
methylthio: CSC(Cl)CCc1ccc(Cl)cc1; CS[C](Cl)CCc1ccc(Cl)cc1 + [H]; 91.7
cyclopropyl: Clc1ccc(CCC(Cl)C2CC2)cc1; Cl[C](CCc1ccc(Cl)cc1)C1CC1 + [H]; 94.4
hydroxy: OC(Cl)CCc1ccc(Cl)cc1; O[C](Cl)CCc1ccc(Cl)cc1 + [H]; 95.4
methyl: CC(Cl)CCc1ccc(Cl)cc1; C[C](Cl)CCc1ccc(Cl)cc1 + [H]; 96.3
carboxymethyl: O=C(O)CC(Cl)CCc1ccc(Cl)cc1; O=C(O)C[C](Cl)CCc1ccc(Cl)cc1 + [H]; 97.1
H: ClCCCc1ccc(Cl)cc1; Cl[CH]CCc1ccc(Cl)cc1 + [H]; 98.0

vinyl: C=CCCCC; [CH2]C=C + [CH2]CC; 74.5
phenyl: CCCCc1ccccc1; [CH2]CC + [CH2]c1ccccc1; 77.2
ethynyl: C#CCCCC; C#C[CH2] + [CH2]CC; 78.5
dimethylamino: CCCCN(C)C; [CH2]CC + [CH2]N(C)C; 80.6
methylthio: CCCCSC; [CH2]CC + [CH2]SC; 81.3
amino: CCCCN; [CH2]CC + [CH2]N; 81.7
formyl: CCCCC=O; [CH2]CC + [CH2]C=O; 82.6
mercapto: CCCCS; [CH2]CC + [CH2]S; 83.1
acetamido: CCCCNC(C)=O; [CH2]CC + [CH2]NC(C)=O; 83.2
cyano: CCCCC#N; [CH2]CC + [CH2]C#N; 83.5
acetyl: CCCCC(C)=O; [CH2]CC + [CH2]C(C)=O; 83.9
methoxycarbonyl: CCCCC(=O)OC; [CH2]CC + [CH2]C(=O)OC; 86.0
carboxy: CCCCC(=O)O; [CH2]CC + [CH2]C(=O)O; 86.1
hydroxy: CCCCO; [CH2]CC + [CH2]O; 86.1
cyclopropyl: CCCCC1CC1; [CH2]CC + [CH2]C1CC1; 86.1
carbamoyl: CCCCC(N)=O; [CH2]CC + [CH2]C(N)=O; 86.2
methoxy: CCCCOC; [CH2]CC + [CH2]OC; 86.4
methyl: CCCCC; [CH2]C + [CH2]CC; 88.4
isopropyl: CCCCC(C)C; [CH2]CC + [CH2]C(C)C; 88.6
tert-butyl: CCCCC(C)(C)C; [CH2]CC + [CH2]C(C)(C)C; 88.6
chloro: CCCCCl; [CH2]CC + [CH2]Cl; 88.6
ethyl: CCCCCC; [CH2]CC + [CH2]CC; 88.7
hydroxymethyl: CCCCCO; [CH2]CC + [CH2]CO; 88.9
aminomethyl: CCCCCN; [CH2]CC + [CH2]CN; 89.0
H: CCCC; [CH3] + [CH2]CC; 89.4
acetoxy: CCCCOC(C)=O; [CH2]CC + [CH2]OC(C)=O; 89.4
benzyl: CCCCCc1ccccc1; [CH2]CC + [CH2]Cc1ccccc1; 89.5
bromo: CCCCBr; [CH2]CC + [CH2]Br; 89.8
nitro: CCCC[N+](=O)[O-]; [CH2]CC + [CH2][N+](=O)[O-]; 91.0
fluoro: CCCCF; [CH2]CC + [CH2]F; 91.9
methylsulfonyl: CCCCS(C)(=O)=O; [CH2]CC + [CH2]S(C)(=O)=O; 92.7
trifluoromethyl: CCCCC(F)(F)F; [CH2]CC + [CH2]C(F)(F)F; 93.1

Deprotonation enthalpy:

substituent: molecule; product; deprotonation enthalpy (kcal/mol)
nitro: COC(O)C[N+](=O)[O-]; COC([O-])C[N+](=O)[O-]; 350.0
4-nitrophenyl: COC(O)Cc1ccc([N+](=O)[O-])cc1; COC([O-])Cc1ccc([N+](=O)[O-])cc1; 351.2
cyano: COC(O)CC#N; COC([O-])CC#N; 351.2
cyanomethyl: COC(O)CCC#N; COC([O-])CCC#N; 351.9
4-pyridyl: COC(O)Cc1ccncc1; COC([O-])Cc1ccncc1; 355.6
chloro: COC(O)CCl; COC([O-])CCl; 356.7
2-thienyl: COC(O)Cc1cccs1; COC([O-])Cc1cccs1; 359.3
fluoro: COC(O)CF; COC([O-])CF; 359.3
fluoromethyl: COC(O)CCF; COC([O-])CCF; 359.8
acetoxy: COC(O)COC(C)=O; COC([O-])COC(C)=O; 359.9
phenyl: COC(O)Cc1ccccc1; COC([O-])Cc1ccccc1; 360.5
4-methylphenyl: COC(O)Cc1ccc(C)cc1; COC([O-])Cc1ccc(C)cc1; 361.3
benzyl: COC(O)CCc1ccccc1; COC([O-])CCc1ccccc1; 361.7
tert-butyl: COC(O)CC(C)(C)C; COC([O-])CC(C)(C)C; 361.7
4-aminophenyl: COC(O)Cc1ccc(N)cc1; COC([O-])Cc1ccc(N)cc1; 362.3
allyl: C=CCCC(O)OC; C=CCCC([O-])OC; 362.6
isopropyl: COC(O)CC(C)C; COC([O-])CC(C)C; 363.7
ethyl: CCCC(O)OC; CCCC([O-])OC; 364.6
cyclopropyl: COC(O)CC1CC1; COC([O-])CC1CC1; 364.6
H: COC(C)O; COC(C)[O-]; 366.5